**Enthalpies of homolysis, computed (isolated molecules, 298.15 K, some bonds left out, ±0.02 eV)**

CC(=O)NNCC(=O)O:

bond	radicals formed	enthalpy of homolysis (eV)
O-H	CC(=O)NNCC([O])=O + hydrogen atom, [H]	4.794
C-O	CC(=O)NNC[C]=O + hydroxyl radical, [OH]	4.755
C-H	[CH2]C(=O)NNCC(=O)O + hydrogen atom, [H]	4.279
C-C	methyl radical, [CH3] + O=[C]NNCC(=O)O	3.884
C-C	[CH2]NNC(C)=O + O=[C]O	3.848
N-H	CC(=O)[N]NCC(=O)O + hydrogen atom, [H]	3.734
C-H	CC(=O)NN[CH]C(=O)O + hydrogen atom, [H]	3.726
N-H	CC(=O)N[N]CC(=O)O + hydrogen atom, [H]	3.638
C-N	acetyl radical, C[C]=O + [NH]NCC(=O)O	3.424
N-N	CC([NH])=O + [NH]CC(=O)O	3.244
C-N	CC(=O)N[NH] + [CH2]C(=O)O	2.760

CC(=O)ONCC(=O)O:

bond	radicals formed	enthalpy of homolysis (eV)
O-H	CC(=O)ONCC([O])=O + hydrogen atom, [H]	4.793
C-O	CC(=O)ONC[C]=O + hydroxyl radical, [OH]	4.728
C-H	[CH2]C(=O)ONCC(=O)O + hydrogen atom, [H]	4.276
C-C	methyl radical, [CH3] + O=[C]ONCC(=O)O	4.088
N-H	CC(=O)O[N]CC(=O)O + hydrogen atom, [H]	3.890
C-H	CC(=O)ON[CH]C(=O)O + hydrogen atom, [H]	3.794
C-C	[CH2]NOC(C)=O + O=[C]O	3.792
C-N	CC(=O)O[NH] + [CH2]C(=O)O	3.034
N-O	CC([O])=O + [NH]CC(=O)O	2.419